Geometry (calculated, isolated molecules, Å, at the energy minimum)

40
C11H19N5O4S
H -0.386 1.079 -1.045
H -0.441 -1.170 -3.820
O 0.799 1.094 2.891
H -1.036 0.459 1.311
H -0.114 -2.293 2.394
H 0.649 -3.799 -0.362
H -0.796 -0.486 3.463
C 2.727 3.303 -1.073
N 0.796 -0.376 0.912
C 2.709 2.187 -0.246
N -1.548 -1.125 3.223
O 0.448 -2.982 0.097
H -2.398 -1.443 0.829
O -2.169 -0.387 -3.416
H 1.337 -1.129 0.515
H -2.309 -2.106 -1.628
C -0.525 -0.922 -1.819
C -1.234 -2.238 -1.499
N -0.748 -0.442 -3.182
H 3.471 3.388 -1.854
H 0.262 5.082 0.063
H -1.818 -1.621 4.060
O 2.919 0.169 1.953
C 1.734 2.131 0.742
C -1.325 -1.620 0.933
C 0.833 3.177 0.878
C -0.951 -2.697 -0.076
S 1.608 0.703 1.778
N 1.864 4.318 -0.971
H -1.986 0.347 -0.913
C -0.915 0.153 -0.817
H -0.916 -3.015 -2.201
C 0.945 4.245 -0.008
H -1.528 -3.592 0.163
C -0.633 -0.281 0.620
H -2.294 0.520 -3.701
H 3.433 1.394 -0.356
H 0.556 -1.079 -1.769
N -1.105 -2.108 2.278
H 0.082 3.163 1.653

Structure: NN[C@@H]1[C@H](O)C[C@@H](NO)C[C@@H]1NS(=O)(=O)c1ccncc1

37
C9H20N4O2S2
C -1.459 -0.297 -1.175
H -2.121 2.693 0.159
C -1.679 2.170 -0.690
N -0.735 3.074 -1.317
H 1.053 4.050 -0.934
H -0.286 4.490 0.143
H -1.522 -0.367 1.471
H 2.647 1.107 0.952
H 2.649 -1.836 2.330
H 0.798 -0.256 1.727
H 0.142 -2.462 2.043
N 2.180 -2.408 0.443
C -0.227 -2.237 0.172
H 0.906 1.104 -0.971
N -1.826 0.511 1.058
C -1.400 -1.746 -0.679
H 1.292 -1.361 -1.070
H -2.294 -1.927 -0.081
H -1.429 -0.582 -3.539
O -0.649 -2.214 1.535
O 2.577 0.163 0.763
S 0.751 2.509 0.938
C 0.431 0.973 0.005
C -1.101 0.814 -0.166
C 0.187 3.672 -0.398
C 1.184 -0.152 0.710
S -0.513 -0.038 -2.732
H -0.029 -3.273 -0.112
H -1.480 -2.383 -1.560
H 3.058 -1.960 0.208
C 1.110 -1.512 -0.004
N 2.121 -2.574 1.872
H -2.484 1.963 -1.393
H -0.262 2.618 -2.085
H -2.499 -0.114 -1.442
H 2.566 -3.455 2.085
H -1.654 1.245 1.735

Structure: NN[C@@H]1[C@@H](O)[C@@H]2SCNC[C@@]2(N)[C@@H](S)C[C@@H]1O

45
C14H24N6O
H -0.426 -3.532 -1.522
H -2.810 -3.390 -1.405
H -1.719 -1.796 -2.740
N -2.250 1.762 -2.941
C 4.319 2.872 -0.494
H -3.138 -3.290 0.786
N -2.852 -2.412 0.374
H 2.261 0.768 2.907
H 4.006 -0.201 1.556
C 3.302 2.880 0.456
H -0.002 1.463 -1.447
C 0.541 0.186 0.814
H -0.650 -4.794 0.631
C 3.146 1.753 1.240
H 2.662 3.745 0.570
C -1.997 -0.158 0.961
N 5.145 1.846 -0.691
C 4.050 0.719 0.986
N -2.148 1.465 -1.547
C -1.902 -1.474 -1.711
H -1.164 -2.033 1.627
H -1.332 1.989 -3.316
H -1.909 0.461 1.856
H 0.233 -0.966 -1.557
H -2.906 0.152 0.447
H -2.759 -1.666 2.283
H 0.483 2.328 0.971
H -2.548 0.913 -3.402
C -0.781 0.070 0.085
N -0.864 -3.381 -0.617
O -1.170 -4.715 -0.170
C -0.891 0.888 -1.179
H -2.299 2.334 -1.054
C 2.057 1.627 2.265
H 0.675 -0.679 1.471
H -0.079 1.502 2.411
C 0.675 1.471 1.623
H 4.492 3.724 -1.137
C -2.150 -1.618 1.381
N 5.007 0.758 0.063
H 2.063 2.513 2.902
C -0.746 -0.616 -1.255
H -2.824 -0.894 -1.710
H 1.350 0.140 0.080
C -2.151 -2.713 -0.852

Structure: NN[C@@H]1[C@@H]2C[C@@H](NO)NCC[C@]12CCCc1ccnnc1

45
C14H24N6O
H 0.485 -0.380 3.909
H 0.422 -1.242 0.078
C 0.629 -1.062 -3.775
H 1.449 1.300 0.208
C -0.917 -0.970 2.358
N -0.749 1.278 -4.192
H -1.936 -2.074 -0.164
C -0.556 -0.869 -3.097
C 1.301 1.529 1.264
C 1.058 -0.059 -4.642
H 3.453 0.109 0.691
H 1.649 2.547 1.438
C -0.405 -0.551 -0.093
H 4.989 0.269 2.704
N -1.807 2.090 -0.069
H -3.436 0.903 -0.143
C -1.205 0.347 -3.359
C -0.111 1.296 1.714
C -0.814 0.046 1.241
H -2.235 1.654 1.916
H -1.967 -2.379 -2.599
H -3.734 2.498 -0.279
H -0.015 0.216 -0.763
O 4.292 -0.311 2.391
N 0.397 1.076 -4.846
C 2.138 0.569 2.126
H -2.135 0.608 -2.867
C 0.466 -1.068 3.055
H -1.215 -1.946 1.972
H 1.216 -1.961 -3.640
C -1.494 1.425 1.158
H -0.355 -2.649 -1.964
H 0.593 -2.071 3.464
N 1.612 -0.806 2.163
H -1.141 1.869 -0.795
N -3.108 1.761 -0.574
C -1.112 -1.882 -2.134
H 2.197 0.984 3.143
H 2.385 -1.370 2.491
N 3.486 0.578 1.593
H 1.979 -0.157 -5.201
H -0.167 1.395 2.795
H -2.373 -0.587 -0.977
C -1.547 -1.275 -0.799
H -1.663 -0.678 3.101

Structure: NN[C@@H]1[C@@H]2C[C@H](NO)NCC[C@@]12CCCc1ccnnc1

45
C14H24N6O
H 2.756 -1.365 -2.245
H 0.207 -2.371 -0.891
H -1.733 2.260 2.365
N 4.643 -2.069 1.153
O -1.528 4.613 2.420
H 4.303 -0.879 -0.465
C 0.797 -0.331 -0.568
H -2.863 4.318 1.031
C -1.693 2.002 1.306
H 1.797 -4.330 -0.059
H 1.363 0.447 -1.091
H -1.227 0.155 -2.267
H 0.267 -1.416 -2.359
H -0.153 3.370 0.663
H -1.260 2.435 -2.722
C -1.239 3.240 0.540
N 4.315 -3.156 1.848
H -0.732 -1.383 1.322
C -0.586 0.181 -0.227
C 2.184 -2.131 -1.719
C 0.779 -1.600 -1.414
N -1.858 4.473 1.030
C 3.973 -1.778 0.041
C 3.323 -3.926 1.406
N -2.714 -0.754 0.786
H -2.703 1.755 0.977
C -0.764 0.826 1.127
H 0.130 0.865 1.737
H 2.108 -2.991 -2.387
H 3.114 -4.793 2.017
C 2.922 -2.538 -0.478
H -2.447 0.748 -1.149
H -3.126 -0.815 1.706
C -1.299 -0.564 0.876
H -1.477 4.113 -1.238
H 1.337 -0.528 0.361
C -0.975 2.204 -1.695
C -1.381 0.768 -1.375
H -3.065 -1.727 -0.898
C 2.592 -3.664 0.251
H 0.120 2.294 -1.635
N -1.648 3.191 -0.853
H -2.382 -2.669 0.241
H -1.096 5.468 2.443
N -3.082 -1.945 0.090

Structure: NN[C@@H]1[C@@H]2C[C@H](NO)NCC[C@]12CCCc1ccnnc1

44
C13H24BrN5S
C 3.313 -3.666 -2.278
H -1.464 2.603 1.685
H -2.311 -1.970 0.564
H 3.528 -4.714 -2.086
C 2.338 -0.736 -0.080
C 4.347 -1.351 -1.446
H 2.739 -3.586 -3.200
H 1.517 -3.226 -1.135
N 1.382 0.092 -0.158
H -4.454 1.573 -0.233
C 0.946 0.725 1.080
N -3.729 -0.564 0.779
C 2.583 -2.998 -1.122
Br -2.962 4.681 0.236
S 4.886 -2.762 -2.467
H -3.675 -2.464 1.334
H -0.527 0.258 -1.082
H -0.444 -0.893 1.450
H 0.870 2.682 1.922
H 4.609 -0.422 -1.945
C -0.446 0.196 1.477
N -3.010 -1.708 1.254
H 2.321 -1.126 -2.154
C -3.741 1.876 0.533
C 2.836 -1.497 -1.266
H -2.075 0.653 -1.387
H -2.982 0.702 2.212
H 2.832 -0.953 0.879
C 0.952 2.246 0.915
N -1.476 0.164 -0.732
C -3.006 0.642 1.123
N -0.130 2.699 0.044
C -1.551 0.770 0.597
H 1.644 0.481 1.893
H 4.856 -1.388 -0.482
H -0.093 3.706 -0.053
C -1.388 2.302 0.623
H -2.562 2.698 -1.136
C -2.647 2.779 -0.056
H -3.786 -0.608 -0.234
H -0.639 0.496 2.509
H 1.906 2.556 0.489
H 2.996 -3.346 -0.172
H -4.302 2.398 1.303

Structure: NN[C@@H]1C[C@@H](Br)[C@@H]2NC[C@H](/N=C/[C@@H]3CCSC3)C[C@@]12N